Deprotonation enthalpies, computed (gas phase, 298.15 K, machine-learned potential, ±0.5 kcal/mol):

CC(C)(C)c1c(CN)cccc1-c1ccccc1:

| ion formed | atom | deprotonation enthalpy (kcal/mol) |
| --- | --- | --- |
| CC(C)(C)c1c(C[NH-])cccc1-c1ccccc1 | N | 385.8 |

C=CC=C(CC)C(=O)C(C)C:

| ion formed | atom | deprotonation enthalpy (kcal/mol) |
| --- | --- | --- |
| C=CC=C(CC)C(=O)[C-](C)C | C | 363.1 |

C=CCC(CCC#N)C(C)=O:

| ion formed | atom | deprotonation enthalpy (kcal/mol) |
| --- | --- | --- |
| C=CC[C-](CCC#N)C(C)=O | C | 353.7 |
| C=CCC(CCC#N)C([CH2-])=O | C | 353.9 |
| C=CCC(C[CH-]C#N)C(C)=O | C | 365.7 |